Bond dissociation enthalpies, calculated (gas phase, 298.15 K, ±0.6 kcal/mol)

COCc1cc(-c2ccc(C)cc2)on1:

bond,radicals formed,bond dissociation enthalpy (kcal/mol)
C-O,methoxy radical (C[O]) + [CH2]c1cc(-c2ccc(C)cc2)on1,75.7
C-O,methyl radical ([CH3]) + Cc1ccc(-c2cc(C[O])no2)cc1,84.7
C-H,CO[CH]c1cc(-c2ccc(C)cc2)on1 + hydrogen atom ([H]),86.5
C-H,[CH2]c1ccc(-c2cc(COC)no2)cc1 + hydrogen atom ([H]),88.4
C-H,[CH2]OCc1cc(-c2ccc(C)cc2)on1 + hydrogen atom ([H]),96.8
C-C,COCc1cc(-c2cc[c]cc2)on1 + methyl radical ([CH3]),103.9
C-C,[CH2]OC + Cc1ccc(-c2c[c]no2)cc1,104.8
C-H,COCc1cc(-c2[c]cc(C)cc2)on1 + hydrogen atom ([H]),112.8
C-H,COCc1cc(-c2c[c]c(C)cc2)on1 + hydrogen atom ([H]),112.9
C-H,COCc1[c]c(-c2ccc(C)cc2)on1 + hydrogen atom ([H]),121.3
C-C,COCc1c[c]on1 + Cc1cc[c]cc1,126.9

COCc1cc(-c2ccc(F)cc2)on1:

bond,radicals formed,bond dissociation enthalpy (kcal/mol)
C-O,methoxy radical (C[O]) + [CH2]c1cc(-c2ccc(F)cc2)on1,75.7
C-O,methyl radical ([CH3]) + [O]Cc1cc(-c2ccc(F)cc2)on1,84.8
C-H,CO[CH]c1cc(-c2ccc(F)cc2)on1 + hydrogen atom ([H]),86.3
C-H,[CH2]OCc1cc(-c2ccc(F)cc2)on1 + hydrogen atom ([H]),96.9
C-C,[CH2]OC + Fc1ccc(-c2c[c]no2)cc1,104.9
C-H,COCc1cc(-c2[c]cc(F)cc2)on1 + hydrogen atom ([H]),113.4
C-H,COCc1cc(-c2c[c]c(F)cc2)on1 + hydrogen atom ([H]),115.6
C-H,COCc1[c]c(-c2ccc(F)cc2)on1 + hydrogen atom ([H]),121.3
C-F,COCc1cc(-c2cc[c]cc2)on1 + fluorine atom ([F]),126.6
C-C,COCc1c[c]on1 + Fc1cc[c]cc1,126.9

COCc1cc(C(C)=O)on1:

bond,radicals formed,bond dissociation enthalpy (kcal/mol)
C-O,methoxy radical (C[O]) + [CH2]c1cc(C(C)=O)on1,75.5
C-O,methyl radical ([CH3]) + CC(=O)c1cc(C[O])no1,84.9
C-H,CO[CH]c1cc(C(C)=O)on1 + hydrogen atom ([H]),86.1
C-C,COCc1cc([C]=O)on1 + methyl radical ([CH3]),88.7
C-H,[CH2]C(=O)c1cc(COC)no1 + hydrogen atom ([H]),95.8
C-H,[CH2]OCc1cc(C(C)=O)on1 + hydrogen atom ([H]),97.0
C-C,COCc1c[c]on1 + acetyl radical (C[C]=O),102.9
C-C,[CH2]OC + CC(=O)c1c[c]no1,105.1
C-H,COCc1[c]c(C(C)=O)on1 + hydrogen atom ([H]),122.8